## Bond dissociation enthalpy by substituent (computed, isolated molecules, 298.15 K, machine-learned potential, ±0.5 kcal/mol)

{"substituent": "4-pyridyl", "molecule": "O=C=C(O)Cc1ccncc1", "product": "O=C=C(O)[CH]c1ccncc1 + [H]", "bond_dissociation_enthalpy_kcal_per_mol": 76.8}
{"substituent": "2-hydroxyethyl", "molecule": "O=C=C(O)CCCO", "product": "O=C=C(O)[CH]CCO + [H]", "bond_dissociation_enthalpy_kcal_per_mol": 76.9}
{"substituent": "methyl", "molecule": "CCC(O)=C=O", "product": "C[CH]C(O)=C=O + [H]", "bond_dissociation_enthalpy_kcal_per_mol": 77.5}
{"substituent": "cyclobutyl", "molecule": "O=C=C(O)CC1CCC1", "product": "O=C=C(O)[CH]C1CCC1 + [H]", "bond_dissociation_enthalpy_kcal_per_mol": 77.8}
{"substituent": "H", "molecule": "CC(O)=C=O", "product": "[CH2]C(O)=C=O + [H]", "bond_dissociation_enthalpy_kcal_per_mol": 78.5}
{"substituent": "trifluoromethoxy", "molecule": "O=C=C(O)COC(F)(F)F", "product": "O=C=C(O)[CH]OC(F)(F)F + [H]", "bond_dissociation_enthalpy_kcal_per_mol": 80.4}
{"substituent": "isopropyl", "molecule": "CC(C)CC(O)=C=O", "product": "CC(C)[CH]C(O)=C=O + [H]", "bond_dissociation_enthalpy_kcal_per_mol": 80.5}
{"substituent": "fluoro", "molecule": "O=C=C(O)CF", "product": "O=C=C(O)[CH]F + [H]", "bond_dissociation_enthalpy_kcal_per_mol": 81.1}
{"substituent": "trifluoromethyl", "molecule": "O=C=C(O)CC(F)(F)F", "product": "O=C=C(O)[CH]C(F)(F)F + [H]", "bond_dissociation_enthalpy_kcal_per_mol": 88.0}

{"substituent": "dimethylamino", "molecule": "CC(=O)c1ccc(N(C)C)cc1", "product": "CC(=O)c1c[c]c(N(C)C)cc1 + [H]", "bond_dissociation_enthalpy_kcal_per_mol": 111.2}
{"substituent": "tert-butyl", "molecule": "CC(=O)c1ccc(C(C)(C)C)cc1", "product": "CC(=O)c1c[c]c(C(C)(C)C)cc1 + [H]", "bond_dissociation_enthalpy_kcal_per_mol": 111.3}
{"substituent": "acetyl", "molecule": "CC(=O)c1ccc(C(C)=O)cc1", "product": "CC(=O)c1[c]cc(C(C)=O)cc1 + [H]", "bond_dissociation_enthalpy_kcal_per_mol": 111.8}
{"substituent": "cyclopropyl", "molecule": "CC(=O)c1ccc(C2CC2)cc1", "product": "CC(=O)c1c[c]c(C2CC2)cc1 + [H]", "bond_dissociation_enthalpy_kcal_per_mol": 112.0}
{"substituent": "vinyl", "molecule": "C=Cc1ccc(C(C)=O)cc1", "product": "C=Cc1[c]cc(C(C)=O)cc1 + [H]", "bond_dissociation_enthalpy_kcal_per_mol": 112.1}
{"substituent": "isopropyl", "molecule": "CC(=O)c1ccc(C(C)C)cc1", "product": "CC(=O)c1c[c]c(C(C)C)cc1 + [H]", "bond_dissociation_enthalpy_kcal_per_mol": 112.2}
{"substituent": "methoxy", "molecule": "COc1ccc(C(C)=O)cc1", "product": "COc1[c]cc(C(C)=O)cc1 + [H]", "bond_dissociation_enthalpy_kcal_per_mol": 112.4}
{"substituent": "aminomethyl", "molecule": "CC(=O)c1ccc(CN)cc1", "product": "CC(=O)c1c[c]c(CN)cc1 + [H]", "bond_dissociation_enthalpy_kcal_per_mol": 112.5}
{"substituent": "phenyl", "molecule": "CC(=O)c1ccc(-c2ccccc2)cc1", "product": "CC(=O)c1c[c]c(-c2ccccc2)cc1 + [H]", "bond_dissociation_enthalpy_kcal_per_mol": 112.5}
{"substituent": "benzyl", "molecule": "CC(=O)c1ccc(Cc2ccccc2)cc1", "product": "CC(=O)c1c[c]c(Cc2ccccc2)cc1 + [H]", "bond_dissociation_enthalpy_kcal_per_mol": 112.6}
{"substituent": "H", "molecule": "CC(=O)c1ccccc1", "product": "CC(=O)c1c[c]ccc1 + [H]", "bond_dissociation_enthalpy_kcal_per_mol": 112.7}
{"substituent": "hydroxymethyl", "molecule": "CC(=O)c1ccc(CO)cc1", "product": "CC(=O)c1c[c]c(CO)cc1 + [H]", "bond_dissociation_enthalpy_kcal_per_mol": 112.8}
{"substituent": "amino", "molecule": "CC(=O)c1ccc(N)cc1", "product": "CC(=O)c1c[c]c(N)cc1 + [H]", "bond_dissociation_enthalpy_kcal_per_mol": 113.2}
{"substituent": "hydroxy", "molecule": "CC(=O)c1ccc(O)cc1", "product": "CC(=O)c1c[c]c(O)cc1 + [H]", "bond_dissociation_enthalpy_kcal_per_mol": 113.2}
{"substituent": "formyl", "molecule": "CC(=O)c1ccc(C=O)cc1", "product": "CC(=O)c1c[c]c(C=O)cc1 + [H]", "bond_dissociation_enthalpy_kcal_per_mol": 113.3}
{"substituent": "ethynyl", "molecule": "C#Cc1ccc(C(C)=O)cc1", "product": "C#Cc1[c]cc(C(C)=O)cc1 + [H]", "bond_dissociation_enthalpy_kcal_per_mol": 114.0}
{"substituent": "methylsulfonyl", "molecule": "CC(=O)c1ccc(S(C)(=O)=O)cc1", "product": "CC(=O)c1c[c]c(S(C)(=O)=O)cc1 + [H]", "bond_dissociation_enthalpy_kcal_per_mol": 114.3}
{"substituent": "chloro", "molecule": "CC(=O)c1ccc(Cl)cc1", "product": "CC(=O)c1c[c]c(Cl)cc1 + [H]", "bond_dissociation_enthalpy_kcal_per_mol": 114.5}
{"substituent": "cyano", "molecule": "CC(=O)c1ccc(C#N)cc1", "product": "CC(=O)c1c[c]c(C#N)cc1 + [H]", "bond_dissociation_enthalpy_kcal_per_mol": 114.5}
{"substituent": "acetoxy", "molecule": "CC(=O)Oc1ccc(C(C)=O)cc1", "product": "CC(=O)Oc1[c]cc(C(C)=O)cc1 + [H]", "bond_dissociation_enthalpy_kcal_per_mol": 114.7}

{"substituent": "dimethylamino", "molecule": "C=CCCc1cccc(N(C)C)c1", "product": "[CH2]CC=C + CN(C)c1c[c]ccc1", "bond_dissociation_enthalpy_kcal_per_mol": 102.6}
{"substituent": "methoxy", "molecule": "C=CCCc1cccc(OC)c1", "product": "[CH2]CC=C + COc1c[c]ccc1", "bond_dissociation_enthalpy_kcal_per_mol": 102.8}
{"substituent": "methylthio", "molecule": "C=CCCc1cccc(SC)c1", "product": "[CH2]CC=C + CSc1c[c]ccc1", "bond_dissociation_enthalpy_kcal_per_mol": 102.9}
{"substituent": "ethyl", "molecule": "C=CCCc1cccc(CC)c1", "product": "[CH2]CC=C + CCc1c[c]ccc1", "bond_dissociation_enthalpy_kcal_per_mol": 102.9}
{"substituent": "cyclopropyl", "molecule": "C=CCCc1cccc(C2CC2)c1", "product": "[CH2]CC=C + [c]1cccc(C2CC2)c1", "bond_dissociation_enthalpy_kcal_per_mol": 102.9}
{"substituent": "isopropyl", "molecule": "C=CCCc1cccc(C(C)C)c1", "product": "[CH2]CC=C + CC(C)c1c[c]ccc1", "bond_dissociation_enthalpy_kcal_per_mol": 102.9}
{"substituent": "H", "molecule": "C=CCCc1ccccc1", "product": "[CH2]CC=C + [c]1ccccc1", "bond_dissociation_enthalpy_kcal_per_mol": 102.9}
{"substituent": "hydroxymethyl", "molecule": "C=CCCc1cccc(CO)c1", "product": "[CH2]CC=C + OCc1c[c]ccc1", "bond_dissociation_enthalpy_kcal_per_mol": 103.0}
{"substituent": "hydroxy", "molecule": "C=CCCc1cccc(O)c1", "product": "[CH2]CC=C + Oc1c[c]ccc1", "bond_dissociation_enthalpy_kcal_per_mol": 103.0}
{"substituent": "mercapto", "molecule": "C=CCCc1cccc(S)c1", "product": "[CH2]CC=C + Sc1c[c]ccc1", "bond_dissociation_enthalpy_kcal_per_mol": 103.1}
{"substituent": "phenyl", "molecule": "C=CCCc1cccc(-c2ccccc2)c1", "product": "[CH2]CC=C + [c]1cccc(-c2ccccc2)c1", "bond_dissociation_enthalpy_kcal_per_mol": 103.1}
{"substituent": "acetamido", "molecule": "C=CCCc1cccc(NC(C)=O)c1", "product": "[CH2]CC=C + CC(=O)Nc1c[c]ccc1", "bond_dissociation_enthalpy_kcal_per_mol": 103.2}
{"substituent": "acetyl", "molecule": "C=CCCc1cccc(C(C)=O)c1", "product": "[CH2]CC=C + CC(=O)c1c[c]ccc1", "bond_dissociation_enthalpy_kcal_per_mol": 103.3}
{"substituent": "fluoro", "molecule": "C=CCCc1cccc(F)c1", "product": "[CH2]CC=C + Fc1c[c]ccc1", "bond_dissociation_enthalpy_kcal_per_mol": 103.3}
{"substituent": "methoxycarbonyl", "molecule": "C=CCCc1cccc(C(=O)OC)c1", "product": "[CH2]CC=C + COC(=O)c1c[c]ccc1", "bond_dissociation_enthalpy_kcal_per_mol": 103.4}
{"substituent": "benzyl", "molecule": "C=CCCc1cccc(Cc2ccccc2)c1", "product": "[CH2]CC=C + [c]1cccc(Cc2ccccc2)c1", "bond_dissociation_enthalpy_kcal_per_mol": 103.5}
{"substituent": "trifluoromethyl", "molecule": "C=CCCc1cccc(C(F)(F)F)c1", "product": "[CH2]CC=C + FC(F)(F)c1c[c]ccc1", "bond_dissociation_enthalpy_kcal_per_mol": 103.9}
{"substituent": "cyano", "molecule": "C=CCCc1cccc(C#N)c1", "product": "[CH2]CC=C + N#Cc1c[c]ccc1", "bond_dissociation_enthalpy_kcal_per_mol": 104.1}
{"substituent": "nitro", "molecule": "C=CCCc1cccc([N+](=O)[O-])c1", "product": "[CH2]CC=C + O=[N+]([O-])c1c[c]ccc1", "bond_dissociation_enthalpy_kcal_per_mol": 104.3}
{"substituent": "methylsulfonyl", "molecule": "C=CCCc1cccc(S(C)(=O)=O)c1", "product": "[CH2]CC=C + CS(=O)(=O)c1c[c]ccc1", "bond_dissociation_enthalpy_kcal_per_mol": 104.3}